Computed vibrations of COC[C@H]1CC[C@@H]1[N+](=O)[O-], C6H11NO3 (gas phase, harmonic)

Vibrational wavenumbers, cm⁻¹: 24, 60, 90, 110, 173, 181, 234, 303, 310, 351, 483, 529, 619, 671, 757, 804, 840, 907, 940, 953, 964, 1029, 1094, 1107, 1138, 1152, 1178, 1192, 1215, 1228, 1245, 1248, 1263, 1270, 1306, 1353, 1406, 1416, 1424, 1482, 1490, 1501, 1509, 1512, 1526, 1596, 2982, 3000, 3026, 3057, 3084, 3088, 3091, 3119, 3143, 3147, 3161
Zero-point energy: 110.2 kcal/mol
Entropy at 298.15 K (vibrations below 60 cm^-1 counted as 60): 422.6 J/(mol K)
Rotational constants (GHz): 2.152, 0.859, 0.704